Calculated electron affinities of radicals (gas phase, 298.15 K, from a machine-learned potential, ±3 kJ/mol):

{"radical": "[CH2]C(=O)NCC=Cc1cccc(N(C)C)c1", "anion": "[CH2-]C(=O)NCC=Cc1cccc(N(C)C)c1", "electron_affinity_kj_per_mol": 164.5}
{"radical": "CC(=O)[N]CC=Cc1cccc(N(C)C)c1", "anion": "CC(=O)[N-]CC=Cc1cccc(N(C)C)c1", "electron_affinity_kj_per_mol": 273.7}